**Bond lengths and angles (computed, isolated molecules, atoms numbered as in the SMILES, hydrogens last)**

O=C(/C=C\[C@@H](O)Oc1ccccc1)CF:

bond: length (Å)
O1=C2: 1.218
C2-C3: 1.474
C3=C4: 1.340
C4-C5: 1.513
C5-O6: 1.385
C5-O7: 1.417
O7-C8: 1.372
C8:C9: 1.391
C9:C10: 1.394
C10:C11: 1.388
C11:C12: 1.393
C12:C13: 1.386
C2-C14: 1.515
C14-F15: 1.378
C13:C8: 1.393

angle: value (degrees)
O1-C2-C3: 124.9
O1-C2-C14: 116.8
C3-C2-C14: 118.3
C2-C3-C4: 125.5
C3-C4-C5: 127.4
C4-C5-O6: 113.8
C4-C5-O7: 105.2
O6-C5-O7: 113.4
C5-O7-C8: 117.5
O7-C8-C9: 124.3
O7-C8-C13: 115.3
C9-C8-C13: 120.5
C8-C9-C10: 118.9
C9-C10-C11: 121.1

CP(C)C1(NS(=O)(=O)c2ccccn2)CCCC1:

bond: length (Å)
C1-P2: 1.839
P2-C3: 1.832
P2-C4: 1.872
C4-N5: 1.477
N5-S6: 1.618
S6=O7: 1.427
S6=O8: 1.426
S6-C9: 1.784
C9:C10: 1.387
C10:C11: 1.390
C11:C12: 1.388
C12:C13: 1.391
C13:N14: 1.334
C4-C15: 1.544
C15-C16: 1.544
C16-C17: 1.543
C17-C18: 1.533
C18-C4: 1.535
N14:C9: 1.330

angle: value (degrees)
C1-P2-C3: 99.4
C1-P2-C4: 101.5
C3-P2-C4: 100.5
P2-C4-N5: 108.7
P2-C4-C15: 109.9
P2-C4-C18: 108.2
N5-C4-C15: 112.6
N5-C4-C18: 114.1
C15-C4-C18: 103.1
C4-N5-S6: 131.4
N5-S6-O7: 109.8
N5-S6-O8: 105.3
N5-S6-C9: 106.9
O7-S6-O8: 121.2